# Computed geometry of COC(=O)NC(=O)N[SiH3], C3H8N2O3Si (isolated molecules, Å, at the energy minimum)

Rotational constants (GHz): 3.775, 0.649, 0.560

17
COC(=O)NC(=O)N[SiH3]
C -0.01 -2.85 2.06
O 0.71 -2.19 1.01
C 0.16 -1.04 0.62
O -0.85 -0.57 1.08
N 0.92 -0.49 -0.38
C 0.70 0.71 -1.07
O 1.49 1.04 -1.94
N -0.38 1.44 -0.73
Si -0.67 2.94 -1.58
H -0.07 -2.21 2.94
H 0.56 -3.75 2.28
H -1.01 -3.11 1.72
H 1.75 -0.99 -0.67
H -0.96 1.05 0.01
H -0.88 2.70 -3.01
H 0.44 3.87 -1.37
H -1.90 3.46 -0.96